**Calculated isomers (gas phase, 298.15 K, ±0.013 eV)**

C10H16N2S3:

isomer,enthalpy above the lowest of these (eV)
CS/C=C(/N)c1nsc(S)c1C(C)(C)C,0.054
CS/C=C(\N)c1nsc(S)c1C(C)(C)C,0.000

C5H10O2:

isomer,enthalpy above the lowest of these (eV)
OOCCC1CC1,3.610
C=COCCCO,1.088
C=CC(CO)CO,0.915
C/C=C/[C@H](O)CO,0.693
C=C[C@H](O)[C@H](C)O,0.628
COCCC(C)=O,0.523
O[C@H]1CCCOC1,0.326
CC(=O)[C@H](C)CO,0.000

C9H9NO3:

isomer,enthalpy above the lowest of these (eV)
O=[N+]([O-])/C=C\[C@H]1C[C@H]1c1ccco1,0.080
O=[N+]([O-])/C=C\[C@H]1C[C@@H]1c1ccco1,0.076
O=[N+]([O-])/C=C/[C@H]1C[C@@H]1c1ccco1,0.034
O=[N+]([O-])/C=C/[C@H]1C[C@H]1c1ccco1,0.000

C7H9NS:

isomer,enthalpy above the lowest of these (eV)
CC#CC[C@H](C#N)SC,2.117
Nc1ccc(C2CC2)s1,1.243
C/N=C(/C)c1cccs1,0.821
c1cc2c(s1)CNCC2,0.459
CSc1ccc(C)nc1,0.217
Nc1ccc(CS)cc1,0.000